Calculated proton affinities (gas phase, 298.15 K, machine-learned potential, ±0.5 kcal/mol):

**CN1CCOC(CN)C1**

ion formed: atom; proton affinity (kcal/mol)
C[NH+]1CCOC(CN)C1: N; 233.6
CN1CCOC(C[NH3+])C1: N; 227.9

**C=CC(Cl)CCOC**

C=CC(Cl)CC[OH+]C: O; 201.3

**Sc1cncnn1**

Sc1cnc[nH+]n1: N; 209.0
Sc1cncn[nH+]1: N; 206.2
Sc1c[nH+]cnn1: N; 198.8
[SH2+]c1cncnn1: S; 170.9

**COC(=O)CP**

COC(=O)C[PH3+]: P; 205.0
COC(=[OH+])CP: O; 197.9
C[OH+]C(=O)CP: O; 177.9

**CSc1cc(C=O)on1**

CSc1cc(C=O)o[nH+]1: N; 202.1
CSc1cc(C=[OH+])on1: O; 189.4
C[SH+]c1cc(C=O)on1: S; 183.2